Calculated enthalpies of isomers (gas phase, 298.15 K):

C10H17NO (±2 kJ/mol)

| isomer | enthalpy above the lowest of these (kJ/mol) |
| --- | --- |
| CC(=O)N[C@H]1CCC[C@@H]1C1CC1 | 0 |
| COCc1ccc(C(C)(C)C)[nH]1 | 17 |
| CC(=O)[C@]12CC[C@H]1C[C@H](CN)C2 | 33 |
| CN(C)/C=C/C=C\C=C\CCO | 153 |
| N=C(CC1CCC1)OCC1CC1 | 157 |

C7H18N2O2S (±2 kJ/mol)

| isomer | enthalpy above the lowest of these (kJ/mol) |
| --- | --- |
| CC(C)CS(=O)(=O)NCN(C)C | 0 |
| CC(C)CNS(=O)(=O)CN(C)C | 10 |

C4H4BrF3O2 (±0.8 kJ/mol)

| isomer | enthalpy above the lowest of these (kJ/mol) |
| --- | --- |
| O/C(=C\Br)COC(F)(F)F | 0 |
| O/C(=C/Br)COC(F)(F)F | 16 |

C12H15Br2N5O4 (±1.4 kJ/mol)

| isomer | enthalpy above the lowest of these (kJ/mol) |
| --- | --- |
| N[C@H](OC(=O)[C@]12CCCN[C@@]1(C(=O)O)[C@H](Br)C2)c1nnc(Br)[nH]1 | 0 |
| N[C@H](OC(=O)[C@@]12CCCN[C@]1(C(=O)O)[C@@H](Br)C2)c1nnc(Br)[nH]1 | 9 |
| N[C@H](OC(=O)[C@]12CCCN[C@]1(C(=O)O)[C@@H](Br)C2)c1nnc(Br)[nH]1 | 71 |
| N[C@H](OC(=O)[C@]12CCCN[C@]1(C(=O)O)[C@H](Br)C2)c1nnc(Br)[nH]1 | 84 |

C7H12N2O (±0.8 kJ/mol)

| isomer | enthalpy above the lowest of these (kJ/mol) |
| --- | --- |
| C=CC/C=N/C(=O)CCN | 0 |
| C=CC/C=N\C(=O)CCN | 1 |

C10H18O2Si (±2 kJ/mol)

| isomer | enthalpy above the lowest of these (kJ/mol) |
| --- | --- |
| C=C(C)CC(=O)C(=O)C[Si](C)(C)C | 0 |
| C=CCCC(=O)C(=O)C[Si](C)(C)C | 16 |
| C=C[C@H](O/C=C/[Si](C)(C)C)C(C)=O | 92 |

C10H12N2O2 (±1 kJ/mol)

| isomer | enthalpy above the lowest of these (kJ/mol) |
| --- | --- |
| N#CCC[C@H](O)[C@@H](O)c1ccncc1 | 0 |
| N#CCC[C@H](O)[C@H](O)c1ccncc1 | 3 |

C11H12O4 (±1 kJ/mol)

| isomer | enthalpy above the lowest of these (kJ/mol) |
| --- | --- |
| C=C[C@H](O/C=C\CC(=O)O)c1ccco1 | 0 |
| C=C[C@H](O/C=C/CC(=O)O)c1ccco1 | 2 |